Calculated reaction enthalpies from bond strengths (isolated molecules, 298.15 K, bond dissociation enthalpies in kcal/mol, from a machine-learned potential, ±0.5 kcal/mol)

CCCC=CC(=O)CCC + Cl (hydrogen chloride) -> CCCC(=O)C=CCCCCl + [H][H] (hydrogen): ΔH 14.8 kcal/mol
  broken: C-H in CCCC=CC(=O)CCC 101.6, Cl-H in Cl (hydrogen chloride) 103.0
  formed: C-Cl in CCCC(=O)C=CCCCCl 85.7, H-H in [H][H] (hydrogen) 104.1